A relaxed molecule: computed positions (Å); atoms in the order of the SMILES, hydrogens last

19
C3H9N3O3Si
N -0.891 1.131 1.363
C -0.218 1.417 0.093
Si 1.394 2.369 0.399
C 0.116 0.147 -0.654
O 0.332 0.128 -1.849
N 0.211 -0.971 0.135
C 0.262 -2.236 -0.471
N -1.123 -2.739 -0.884
O -2.095 -2.059 -0.613
O -1.134 -3.815 -1.455
H -1.867 0.912 1.205
H -0.862 1.927 1.985
H -0.811 2.013 -0.607
H 1.983 2.782 -0.882
H 1.046 3.551 1.215
H 2.325 1.512 1.154
H -0.138 -0.865 1.075
H 0.645 -3.004 0.191
H 0.824 -2.201 -1.398

Bonds of each atom but hydrogen, with their lengths:
N1: C2 1.465, H11 1.013, H12 1.011
C2: N1 1.465, Si3 1.897, C4 1.511, H13 1.094
Si3: C2 1.897, H14 1.469, H15 1.478, H16 1.474
C4: C2 1.511, O5 1.215, N6 1.372
O5: C4 1.215
N6: C4 1.372, C7 1.404, H17 1.008
C7: N6 1.404, N8 1.530, H18 1.084, H19 1.085
N8: C7 1.530, O9 1.217, O10 1.218
O9: N8 1.217
O10: N8 1.218

Double bonds: C4=O5, N8=O9

SMILES: N[C@@H]([SiH3])C(=O)NC[N+](=O)[O-]